## Computed torsional profiles of c1cc(C2CCC2)[nH]n1 (gas phase, the rest relaxed at each angle, atoms numbered as in the SMILES, hydrogens last, ±0.4 kJ/mol)

| C2-C3-C4-C5 angle (degrees) | relative energy (kJ/mol) |
| --- | --- |
| 0 | 0.4 |
| 30 | 0.0 |
| 60 | 0.0 |
| 90 | 0.2 |
| 120 | 0.4 |
| 150 | 0.9 |
| 180 | 2.3 |
| 210 | 0.9 |
| 240 | 0.4 |
| 270 | 0.2 |
| 300 | 0.0 |
| 330 | 0.0 |